Calculated bonds broken and formed (isolated molecules, 298.15 K, bond dissociation enthalpies in kJ/mol, ±2 kJ/mol)

C=CCCCC(Cl)C1CCC1 + CCl (chloromethane) -> CC(Cl)C1CCC1 + C=CCCCCl; broken C-C in C=CCCCC(Cl)C1CCC1 367.6, C-Cl in CCl (chloromethane) 349.7; formed C-C in CC(Cl)C1CCC1 368.6, C-Cl in C=CCCCCl 358.4; ΔH 717.3 - 727.0 = -9.7 kJ/mol

C=CCCCC(Cl)c1ccc(C#N)cc1 + [H][H] (hydrogen) -> C=CCC (1-butene) + CC(Cl)c1ccc(C#N)cc1; broken C-C in C=CCCCC(Cl)c1ccc(C#N)cc1 379.6, H-H in [H][H] (hydrogen) 435.4; formed C-H in C=CCC (1-butene) 425.1, C-H in CC(Cl)c1ccc(C#N)cc1 426.0; ΔH 815.0 - 851.1 = -36.1 kJ/mol

C=CCCCCCl + OO (hydrogen peroxide) -> O (water) + C=CC(O)CCCCl; broken H-C in C=CCCCCCl 356.8, O-O in OO (hydrogen peroxide) 209.5; formed H-O in O (water) 496.4, C-O in C=CC(O)CCCCl 343.0; ΔH 566.3 - 839.4 = -273.1 kJ/mol

CC#CC(Cl)CC + F (hydrogen fluoride) -> CC#CC(Cl)CCF + [H][H] (hydrogen); broken C-H in CC#CC(Cl)CC 425.7, F-H in F (hydrogen fluoride) 570.3; formed C-F in CC#CC(Cl)CCF 473.5, H-H in [H][H] (hydrogen) 435.4; ΔH 996.0 - 908.9 = 87.1 kJ/mol

CC#CC(Cl)CCCN + C (methane) -> CCN (ethylamine) + CC#CC(Cl)CC; broken C-C in CC#CC(Cl)CCCN 345.2, C-H in C (methane) 438.0; formed C-C in CCN (ethylamine) 345.1, C-H in CC#CC(Cl)CC 425.7; ΔH 783.2 - 770.8 = 12.4 kJ/mol